**Computed isomers of C13H14OS (gas phase, 298.15 K, ±3 kJ/mol)**

isomer,enthalpy above the lowest of these (kJ/mol)
CSc1ccc2ccc(CCO)cc2c1,0.0
COCc1ccc(-c2ccc(C)cc2)s1,69.7
COc1ccc(/C=C/C=C/C=C\S)cc1,181.5
C(#Cc1ccccc1)S[C@@H]1CCCCO1,205.6
C=C[C@@H](S/C=C\[C@@H]1CO1)c1ccccc1,263.7
C#CC[C@@H](C=C)OC/C=C/c1cccs1,357.0